# Computed bond dissociation enthalpy by substituent (isolated molecules, 298.15 K, ±2 kJ/mol)

| substituent | molecule | product | bond dissociation enthalpy (kJ/mol) |
| --- | --- | --- | --- |
| ethynyl | C#CCC(C(=O)O)c1ccc([N+](=O)[O-])cc1 | C#C[CH]C(C(=O)O)c1ccc([N+](=O)[O-])cc1 + [H] | 377.5 |
| cyclopropyl | O=C(O)C(CC1CC1)c1ccc([N+](=O)[O-])cc1 | O=C(O)C([CH]C1CC1)c1ccc([N+](=O)[O-])cc1 + [H] | 412.7 |
| carboxymethyl | O=C(O)CCC(C(=O)O)c1ccc([N+](=O)[O-])cc1 | O=C(O)C[CH]C(C(=O)O)c1ccc([N+](=O)[O-])cc1 + [H] | 416.0 |
| allyl | C=CCCC(C(=O)O)c1ccc([N+](=O)[O-])cc1 | C=CC[CH]C(C(=O)O)c1ccc([N+](=O)[O-])cc1 + [H] | 418.2 |
| H | CC(C(=O)O)c1ccc([N+](=O)[O-])cc1 | [CH2]C(C(=O)O)c1ccc([N+](=O)[O-])cc1 + [H] | 429.3 |
| difluoromethyl | O=C(O)C(CC(F)F)c1ccc([N+](=O)[O-])cc1 | O=C(O)C([CH]C(F)F)c1ccc([N+](=O)[O-])cc1 + [H] | 429.6 |

| substituent | molecule | product | bond dissociation enthalpy (kJ/mol) |
| --- | --- | --- | --- |
| cyclopropyl | Fc1ccccc1C1CC1 | Fc1c[c]ccc1C1CC1 + [H] | 472.0 |
| hydroxymethyl | OCc1ccccc1F | OCc1cc[c]cc1F + [H] | 472.3 |
| H | Fc1ccccc1 | Fc1c[c]ccc1 + [H] | 472.6 |
| formyl | O=Cc1ccccc1F | O=Cc1cc[c]cc1F + [H] | 473.2 |
| methoxycarbonyl | COC(=O)c1ccccc1F | COC(=O)c1cc[c]cc1F + [H] | 473.3 |
| carboxy | O=C(O)c1ccccc1F | O=C(O)c1cc[c]cc1F + [H] | 473.4 |
| isopropyl | CC(C)c1ccccc1F | CC(C)c1cc[c]cc1F + [H] | 473.4 |
| ethyl | CCc1ccccc1F | CCc1cc[c]cc1F + [H] | 473.5 |
| acetyl | CC(=O)c1ccccc1F | CC(=O)c1cc[c]cc1F + [H] | 473.5 |
| aminomethyl | NCc1ccccc1F | NCc1cc[c]cc1F + [H] | 473.6 |
| benzyl | Fc1ccccc1Cc1ccccc1 | Fc1c[c]ccc1Cc1ccccc1 + [H] | 473.6 |
| methyl | Cc1ccccc1F | Cc1cc[c]cc1F + [H] | 473.6 |
| dimethylamino | CN(C)c1ccccc1F | CN(C)c1cc[c]cc1F + [H] | 473.7 |
| phenyl | Fc1ccccc1-c1ccccc1 | Fc1c[c]ccc1-c1ccccc1 + [H] | 473.8 |
| ethynyl | C#Cc1ccccc1F | C#Cc1cc[c]cc1F + [H] | 473.8 |
| methylthio | CSc1ccccc1F | CSc1cc[c]cc1F + [H] | 473.9 |
| tert-butyl | CC(C)(C)c1ccccc1F | CC(C)(C)c1cc[c]cc1F + [H] | 473.9 |
| vinyl | C=Cc1ccccc1F | C=Cc1cc[c]cc1F + [H] | 473.9 |
| carbamoyl | NC(=O)c1ccccc1F | NC(=O)c1cc[c]cc1F + [H] | 474.0 |
| methylsulfonyl | CS(=O)(=O)c1ccccc1F | CS(=O)(=O)c1cc[c]cc1F + [H] | 474.2 |
| trifluoromethyl | Fc1ccccc1C(F)(F)F | Fc1c[c]ccc1C(F)(F)F + [H] | 474.3 |
| cyano | N#Cc1ccccc1F | N#Cc1cc[c]cc1F + [H] | 474.5 |
| acetoxy | CC(=O)Oc1ccccc1F | CC(=O)Oc1cc[c]cc1F + [H] | 475.2 |
| bromo | Fc1ccccc1Br | Fc1c[c]ccc1Br + [H] | 475.2 |
| nitro | O=[N+]([O-])c1ccccc1F | O=[N+]([O-])c1cc[c]cc1F + [H] | 475.4 |
| chloro | Fc1ccccc1Cl | Fc1c[c]ccc1Cl + [H] | 475.4 |
| acetamido | CC(=O)Nc1ccccc1F | CC(=O)Nc1cc[c]cc1F + [H] | 475.5 |
| mercapto | Fc1ccccc1S | Fc1c[c]ccc1S + [H] | 475.6 |
| methoxy | COc1ccccc1F | COc1cc[c]cc1F + [H] | 476.3 |
| fluoro | Fc1ccccc1F | Fc1c[c]ccc1F + [H] | 476.3 |
| amino | Nc1ccccc1F | Nc1cc[c]cc1F + [H] | 476.5 |
| hydroxy | Oc1ccccc1F | Oc1cc[c]cc1F + [H] | 476.6 |

| substituent | molecule | product | bond dissociation enthalpy (kJ/mol) |
| --- | --- | --- | --- |
| phenyl | CC(=O)Nc1cnc(-c2ccccc2)nc1 | CC(=O)Nc1[c]nc(-c2ccccc2)nc1 + [H] | 437.0 |
| methyl | CC(=O)Nc1cnc(C)nc1 | CC(=O)Nc1[c]nc(C)nc1 + [H] | 437.1 |
| ethyl | CCc1ncc(NC(C)=O)cn1 | CCc1n[c]c(NC(C)=O)cn1 + [H] | 437.3 |
| cyclopropyl | CC(=O)Nc1cnc(C2CC2)nc1 | CC(=O)Nc1[c]nc(C2CC2)nc1 + [H] | 437.4 |
| acetyl | CC(=O)Nc1cnc(C(C)=O)nc1 | CC(=O)Nc1[c]nc(C(C)=O)nc1 + [H] | 437.6 |
| aminomethyl | CC(=O)Nc1cnc(CN)nc1 | CC(=O)Nc1[c]nc(CN)nc1 + [H] | 437.8 |
| isopropyl | CC(=O)Nc1cnc(C(C)C)nc1 | CC(=O)Nc1[c]nc(C(C)C)nc1 + [H] | 438.1 |
| benzyl | CC(=O)Nc1cnc(Cc2ccccc2)nc1 | CC(=O)Nc1[c]nc(Cc2ccccc2)nc1 + [H] | 438.6 |
| vinyl | C=Cc1ncc(NC(C)=O)cn1 | C=Cc1n[c]c(NC(C)=O)cn1 + [H] | 438.7 |
| carbamoyl | CC(=O)Nc1cnc(C(N)=O)nc1 | CC(=O)Nc1[c]nc(C(N)=O)nc1 + [H] | 439.0 |
| methylthio | CSc1ncc(NC(C)=O)cn1 | CSc1n[c]c(NC(C)=O)cn1 + [H] | 439.5 |
| methoxy | COc1ncc(NC(C)=O)cn1 | COc1n[c]c(NC(C)=O)cn1 + [H] | 439.7 |
| formyl | CC(=O)Nc1cnc(C=O)nc1 | CC(=O)Nc1[c]nc(C=O)nc1 + [H] | 439.8 |
| H | CC(=O)Nc1cncnc1 | CC(=O)Nc1[c]ncnc1 + [H] | 439.8 |
| ethynyl | C#Cc1ncc(NC(C)=O)cn1 | C#Cc1n[c]c(NC(C)=O)cn1 + [H] | 440.1 |
| amino | CC(=O)Nc1cnc(N)nc1 | CC(=O)Nc1[c]nc(N)nc1 + [H] | 440.3 |
| hydroxymethyl | CC(=O)Nc1cnc(CO)nc1 | CC(=O)Nc1[c]nc(CO)nc1 + [H] | 440.7 |
| mercapto | CC(=O)Nc1cnc(S)nc1 | CC(=O)Nc1[c]nc(S)nc1 + [H] | 441.5 |
| acetamido | CC(=O)Nc1cnc(NC(C)=O)nc1 | CC(=O)Nc1[c]nc(NC(C)=O)nc1 + [H] | 441.7 |
| carboxy | CC(=O)Nc1cnc(C(=O)O)nc1 | CC(=O)Nc1[c]nc(C(=O)O)nc1 + [H] | 442.2 |
| hydroxy | CC(=O)Nc1cnc(O)nc1 | CC(=O)Nc1[c]nc(O)nc1 + [H] | 442.4 |
| bromo | CC(=O)Nc1cnc(Br)nc1 | CC(=O)Nc1[c]nc(Br)nc1 + [H] | 443.8 |
| chloro | CC(=O)Nc1cnc(Cl)nc1 | CC(=O)Nc1[c]nc(Cl)nc1 + [H] | 444.0 |
| trifluoromethyl | CC(=O)Nc1cnc(C(F)(F)F)nc1 | CC(=O)Nc1[c]nc(C(F)(F)F)nc1 + [H] | 444.4 |
| methylsulfonyl | CC(=O)Nc1cnc(S(C)(=O)=O)nc1 | CC(=O)Nc1[c]nc(S(C)(=O)=O)nc1 + [H] | 444.6 |
| acetoxy | CC(=O)Nc1cnc(OC(C)=O)nc1 | CC(=O)Nc1[c]nc(OC(C)=O)nc1 + [H] | 444.7 |
| cyano | CC(=O)Nc1cnc(C#N)nc1 | CC(=O)Nc1[c]nc(C#N)nc1 + [H] | 444.9 |
| tert-butyl | CC(=O)Nc1cnc(C(C)(C)C)nc1 | CC(=O)Nc1[c]nc(C(C)(C)C)nc1 + [H] | 445.2 |
| nitro | CC(=O)Nc1cnc([N+](=O)[O-])nc1 | CC(=O)Nc1[c]nc([N+](=O)[O-])nc1 + [H] | 446.6 |
| fluoro | CC(=O)Nc1cnc(F)nc1 | CC(=O)Nc1[c]nc(F)nc1 + [H] | 446.8 |
| dimethylamino | CC(=O)Nc1cnc(N(C)C)nc1 | CC(=O)Nc1[c]nc(N(C)C)nc1 + [H] | 447.1 |
| methoxycarbonyl | COC(=O)c1ncc(NC(C)=O)cn1 | COC(=O)c1n[c]c(NC(C)=O)cn1 + [H] | 450.4 |